## Calculated tautomeric equilibria (gas phase, 298.15 K, ±2 kJ/mol)

| tautomer A | tautomer B | ΔH (A to B) (kJ/mol) | ΔG (A to B) (kJ/mol) | B at equilibrium (%) |
| --- | --- | --- | --- | --- |
| CC(=O)c1cc(N(C)C)cc(S(C)(=O)=O)c1 | C=C(O)c1cc(N(C)C)cc(S(C)(=O)=O)c1 | 51 | 53 | <1 |
| CC(C)c1ccnc(C2CC2)n1 | CC(C)=C1C=CNC(C2CC2)=N1 | 79 | 73 | <1 |
| CC(C)c1ccnc(C2CC2)n1 | CC(C)=C1C=CN=C(C2CC2)N1 | 76 | 71 | <1 |
| C=CCC1CC(=O)OC1=O | C=CCc1cc(O)oc1O | 150 | 146 | <1 |
| C=CCC1CC(=O)OC1=O | C=CCC1=C(O)OC(=O)C1 | 86 | 83 | <1 |
| C=CCC1CC(=O)OC1=O | C=CCC1C=C(O)OC1=O | 90 | 88 | <1 |
| O=C(O)CC1=NNCC1 | O=C(O)C=C1CCNN1 | 16 | 19 | <1 |
| O=C(O)CC1=NNCC1 | OC(O)=CC1=NNCC1 | 47 | 51 | <1 |
| CS(=O)(=O)CC(=O)Nc1cccc(CN)c1 | CS(=O)(=O)C=C(O)Nc1cccc(CN)c1 | 58 | 60 | <1 |
| CS(=O)(=O)CC(=O)Nc1cccc(CN)c1 | CS(=O)(=O)CC(O)=Nc1cccc(CN)c1 | 56 | 56 | <1 |
| CC(=O)NCN(C)C(=O)COC(C)=O | CC(=O)OCC(=O)N(C)CN=C(C)O | 69 | 65 | <1 |
| CC(=O)NCN(C)C(=O)COC(C)=O | C=C(O)OC=C(O)N(C)CNC(C)=O | 212 | 211 | <1 |
| CC(=O)NCN(C)C(=O)COC(C)=O | CC(=O)NCN(C)C(O)=COC(C)=O | 101 | 97 | <1 |
| CC(=O)NCN(C)C(=O)COC(C)=O | C=C(O)NCN(C)C(=O)COC(=C)O | 223 | 229 | <1 |
| NCNC(=O)NC[N+](=O)[O-] | NCN=C(O)NC=[N+]([O-])O | 102 | 101 | <1 |
| NCNC(=O)NC[N+](=O)[O-] | NCNC(O)=NC=[N+]([O-])O | 70 | 70 | <1 |
| NCNC(=O)NC[N+](=O)[O-] | NCNC(O)=NC[N+](=O)[O-] | 56 | 58 | <1 |
| NCNC(=O)NC[N+](=O)[O-] | NCNC(=O)NC=[N+]([O-])O | 52 | 46 | <1 |